## Bonds broken and formed (calculated, gas phase, 298.15 K, bond dissociation enthalpies in kJ/mol, from a machine-learned potential, ±2 kJ/mol)

CNc1csc(F)n1 + Cl (hydrogen chloride) -> CCl (chloromethane) + Nc1csc(F)n1: ΔH 8 kJ/mol
  broken: C-N in CNc1csc(F)n1 294, Cl-H in Cl (hydrogen chloride) 431
  formed: C-Cl in CCl (chloromethane) 350, N-H in Nc1csc(F)n1 367